## Conformers, computed (isolated molecules, atoms numbered as in the SMILES, hydrogens last, ±0.1 kcal/mol)

### C#CN(O)c1[nH]cnc1C(C)=O

conformer	shape	relative energy (kcal/mol)
1	C2-N3-O4-H14 155°; C2-N3-C5-N6 0°; N8-C9-C10-C11 0°; hydrogen bond O4-H···O12 1.74 Å	0.00
2	C2-N3-O4-H14 109°; C2-N3-C5-N6 118°; N8-C9-C10-C11 -2°	7.01

### C[S@@](=O)/C=C/[C@@H]1C[C@@H]1C(=O)O

conformer	shape	relative energy (kcal/mol)
1	C1-S2-C4-C5 121°; C4-C5-C6-C7 -149°; C7-C8-C9-O10 -23°; C8-C9-O11-H21 -180°	0.00
2	C1-S2-C4-C5 -116°; C4-C5-C6-C7 -17°; C7-C8-C9-O10 163°; C8-C9-O11-H21 -179°	1.88
3	C1-S2-C4-C5 -120°; C4-C5-C6-C7 118°; C7-C8-C9-O10 -13°; C8-C9-O11-H21 -179°	2.13
4	C1-S2-C4-C5 116°; C4-C5-C6-C7 126°; C7-C8-C9-O10 -19°; C8-C9-O11-H21 -179°	2.38
5	C1-S2-C4-C5 125°; C4-C5-C6-C7 5°; C7-C8-C9-O10 -3°; C8-C9-O11-H21 178°	2.67

### C[S@@](=O)/C=C/[C@@H]1C[C@H]1C(=O)O

conformer	shape	relative energy (kcal/mol)
1	C1-S2-C4-C5 -118°; C4-C5-C6-C7 -149°; C7-C8-C9-O10 31°; C8-C9-O11-H21 -180°	0.00
2	C1-S2-C4-C5 -118°; C4-C5-C6-C7 87°; C7-C8-C9-O10 33°; C8-C9-O11-H21 -180°	1.76
3	C1-S2-C4-C5 124°; C4-C5-C6-C7 -18°; C7-C8-C9-O10 32°; C8-C9-O11-H21 180°	2.86

### O=[N+]([O-])[C@@H](Nc1nn[nH]c1CCO)c1cc(Cl)cc(Br)n1

conformer	shape	relative energy (kcal/mol)
1	O1-N2-C4-N5 -20°; N2-C4-N5-C6 -63°; C4-N5-C6-N7 -26°; N9-C10-C11-C12 34°; C10-C11-C12-O13 -61°; hydrogen bond N9-H···O13 2.18 Å	0.00
2	O1-N2-C4-N5 -30°; N2-C4-N5-C6 -168°; C4-N5-C6-N7 4°; N9-C10-C11-C12 44°; C10-C11-C12-O13 -63°; hydrogen bond N9-H···O13 2.21 Å	2.57
3	O1-N2-C4-N5 -20°; N2-C4-N5-C6 -61°; C4-N5-C6-N7 -27°; N9-C10-C11-C12 97°; C10-C11-C12-O13 174°	3.00
4	O1-N2-C4-N5 149°; N2-C4-N5-C6 -58°; C4-N5-C6-N7 125°; N9-C10-C11-C12 38°; C10-C11-C12-O13 -64°; hydrogen bond N9-H···O13 2.18 Å	3.05
5	O1-N2-C4-N5 154°; N2-C4-N5-C6 -168°; C4-N5-C6-N7 5°; N9-C10-C11-C12 34°; C10-C11-C12-O13 -61°; hydrogen bond N9-H···O13 2.18 Å	3.08

### NCC(=S)OCCCO

conformer	shape	relative energy (kcal/mol)
1	H10-N1-C2-C3 62°; N1-C2-C3-S4 -128°; C2-C3-O5-C6 -180°; C3-O5-C6-C7 178°; O5-C6-C7-C8 65°	0.00
2	H10-N1-C2-C3 62°; N1-C2-C3-S4 -142°; C2-C3-O5-C6 179°; C3-O5-C6-C7 178°; O5-C6-C7-C8 66°	0.05
3	H10-N1-C2-C3 -59°; N1-C2-C3-S4 -72°; C2-C3-O5-C6 -177°; C3-O5-C6-C7 180°; O5-C6-C7-C8 -178°	0.11
4	H10-N1-C2-C3 56°; N1-C2-C3-S4 116°; C2-C3-O5-C6 178°; C3-O5-C6-C7 179°; O5-C6-C7-C8 179°	0.50
5	H10-N1-C2-C3 -178°; N1-C2-C3-S4 135°; C2-C3-O5-C6 179°; C3-O5-C6-C7 -180°; O5-C6-C7-C8 -66°	0.93

### C#C[C@@H]1C[C@@H](NO)C[C@@H]2C[C@H](S)CO[C@H]2C1

conformer	shape	relative energy (kcal/mol)
1	C4-C5-N6-O7 -77°; C5-N6-O7-H23 126°; C10-C11-S12-H30 177°; C8 on C9 equatorial; S12 on C11 equatorial; C16 on C15 equatorial	0.00
2	C4-C5-N6-O7 -58°; C5-N6-O7-H23 -123°; C10-C11-S12-H30 -58°; C8 on C9 equatorial; S12 on C11 equatorial; C16 on C15 equatorial	0.05
3	C4-C5-N6-O7 52°; C5-N6-O7-H23 128°; C10-C11-S12-H30 -58°; C8 on C9 equatorial; S12 on C11 equatorial; C16 on C15 equatorial	0.26
4	C4-C5-N6-O7 -178°; C5-N6-O7-H23 125°; C10-C11-S12-H30 175°; C8 on C9 equatorial; S12 on C11 equatorial; C16 on C15 equatorial	0.50
5	C4-C5-N6-O7 57°; C5-N6-O7-H23 125°; C10-C11-S12-H30 -57°; C8 on C9 equatorial; S12 on C11 equatorial; C16 on C15 equatorial	0.70